## Torsional profiles, calculated (gas phase, the rest relaxed at each angle, atoms numbered as in the SMILES, hydrogens last, ±0.4 kJ/mol)

### NCC1C=CC=CC=C1

N1-C2-C3-C4 angle (degrees): torsional energy (kJ/mol)
0: 31.3
15: 25.4
30: 17.0
45: 8.7
60: 4.7
75: 6.2
90: 11.5
105: 16.7
120: 18.2
135: 14.6
150: 7.8
165: 2.0
180: 0.0
195: 2.0
210: 7.8
225: 14.6
240: 18.2
255: 16.7
270: 11.5
285: 6.2
300: 4.7
315: 8.7
330: 17.0
345: 25.4

### O=C(O)[C@@H]1CSCS1

O1-C2-C4-C5 angle (degrees): torsional energy (kJ/mol)
0: 3.8
15: 1.2
30: 0.0
45: 1.3
60: 3.6
75: 4.3
90: 3.4
105: 2.5
120: 2.6
135: 4.5
150: 7.5
165: 10.3
180: 11.0
195: 8.4
210: 5.4
225: 4.1
240: 4.7
255: 5.7
270: 5.8
285: 5.1
300: 4.8
315: 5.5
330: 6.2
345: 5.7

### CC(=O)c1ccc[nH]1

C1-C2-C4-C5 angle (degrees): torsional energy (kJ/mol)
0: 0.0
15: 1.8
30: 6.8
45: 15.4
60: 27.4
75: 41.9
90: 54.8
105: 49.5
120: 40.2
135: 31.4
150: 24.5
165: 20.2
180: 18.6
195: 20.2
210: 24.5
225: 31.4
240: 40.2
255: 49.5
270: 54.8
285: 41.9
300: 27.4
315: 15.4
330: 6.8
345: 1.8